Enthalpies of homolysis (calculated, gas phase, 298.15 K, some bonds left out, ±1.8 kJ/mol):

OC(O)(CF)CS

| bond | radicals formed | enthalpy of homolysis (kJ/mol) |
| --- | --- | --- |
| C-S | [CH2]C(O)(O)CF + [SH] | 325 |
| C-C | O[C](O)CF + [CH2]S | 351 |
| S-H | OC(O)(CF)C[S] + [H] | 368 |
| C-C | O[C](O)CS + [CH2]F | 373 |
| C-H | OC(O)([CH]S)CF + [H] | 398 |
| C-O | [OH] + O[C](CF)CS | 413 |
| C-H | OC(O)([CH]F)CS + [H] | 424 |
| O-H | [O]C(O)(CF)CS + [H] | 455 |
| C-F | [CH2]C(O)(O)CS + [F] | 469 |

OC(O)(F)CC1CO1

| bond | radicals formed | enthalpy of homolysis (kJ/mol) |
| --- | --- | --- |
| C-C | O[C](O)F + [CH2]C1CO1 | 397 |
| C-H | OC(O)(F)[CH]C1CO1 + [H] | 416 |
| C-C | [CH2]C(O)(O)F + [CH]1CO1 | 424 |
| C-H | OC(O)(F)C[C]1CO1 + [H] | 430 |
| C-H | OC(O)(F)CC1[CH]O1 + [H] | 438 |
| C-O | [OH] + O[C](F)CC1CO1 | 451 |
| O-H | [O]C(O)(F)CC1CO1 + [H] | 479 |
| C-F | O[C](O)CC1CO1 + [F] | 510 |

OC(O)(S)CBr

| bond | radicals formed | enthalpy of homolysis (kJ/mol) |
| --- | --- | --- |
| C-Br | [CH2]C(O)(O)S + [Br] | 296 |
| C-C | O[C](O)S + [CH2]Br | 361 |
| S-H | OC(O)([S])CBr + [H] | 373 |
| C-O | [OH] + O[C](S)CBr | 386 |
| C-H | OC(O)(S)[CH]Br + [H] | 423 |
| O-H | [O]C(O)(S)CBr + [H] | 442 |

OC(O)CC1CC1

| bond | radicals formed | enthalpy of homolysis (kJ/mol) |
| --- | --- | --- |
| C-C | O[CH]O + [CH2]C1CC1 | 372 |
| C-H | O[C](O)CC1CC1 + [H] | 406 |
| C-H | OC(O)[CH]C1CC1 + [H] | 412 |
| C-O | [OH] + O[CH]CC1CC1 | 418 |
| C-C | [CH2]C(O)O + [CH]1CC1 | 420 |
| O-H | [O]C(O)CC1CC1 + [H] | 442 |
| C-H | OC(O)C[C]1CC1 + [H] | 448 |
| C-H | OC(O)CC1[CH]C1 + [H] | 455 |

OC(O)CC1CCC1

| bond | radicals formed | enthalpy of homolysis (kJ/mol) |
| --- | --- | --- |
| C-C | O[CH]O + [CH2]C1CCC1 | 378 |
| C-C | [CH2]C(O)O + [CH]1CCC1 | 383 |
| C-H | O[C](O)CC1CCC1 + [H] | 401 |
| C-H | OC(O)C[C]1CCC1 + [H] | 413 |
| C-H | OC(O)[CH]C1CCC1 + [H] | 416 |
| C-H | OC(O)CC1C[CH]C1 + [H] | 419 |
| C-O | [OH] + O[CH]CC1CCC1 | 419 |
| C-H | OC(O)CC1[CH]CC1 + [H] | 421 |
| O-H | [O]C(O)CC1CCC1 + [H] | 440 |

OC(O)CC1CO1

| bond | radicals formed | enthalpy of homolysis (kJ/mol) |
| --- | --- | --- |
| C-C | O[CH]O + [CH2]C1CO1 | 379 |
| C-H | O[C](O)CC1CO1 + [H] | 393 |
| C-O | [OH] + O[CH]CC1CO1 | 412 |
| C-C | [CH2]C(O)O + [CH]1CO1 | 414 |
| C-H | OC(O)[CH]C1CO1 + [H] | 415 |
| C-H | OC(O)C[C]1CO1 + [H] | 428 |
| C-H | OC(O)CC1[CH]O1 + [H] | 436 |
| O-H | [O]C(O)CC1CO1 + [H] | 449 |

OC(O)CS

| bond | radicals formed | enthalpy of homolysis (kJ/mol) |
| --- | --- | --- |
| C-S | [CH2]C(O)O + [SH] | 327 |
| C-C | O[CH]O + [CH2]S | 365 |
| S-H | OC(O)C[S] + [H] | 369 |
| C-H | O[C](O)CS + [H] | 400 |
| C-H | OC(O)[CH]S + [H] | 403 |
| C-O | [OH] + O[CH]CS | 417 |
| O-H | [O]C(O)CS + [H] | 453 |

OC(O)Cc1ccco1

| bond | radicals formed | enthalpy of homolysis (kJ/mol) |
| --- | --- | --- |
| C-C | O[CH]O + [CH2]c1ccco1 | 320 |
| C-H | OC(O)[CH]c1ccco1 + [H] | 382 |
| C-H | O[C](O)Cc1ccco1 + [H] | 398 |
| C-O | [OH] + O[CH]Cc1ccco1 | 417 |
| O-H | [O]C(O)Cc1ccco1 + [H] | 445 |
| C-C | [CH2]C(O)O + [c]1ccco1 | 476 |
| C-H | OC(O)Cc1c[c]co1 + [H] | 502 |
| C-H | OC(O)Cc1cc[c]o1 + [H] | 502 |
| C-H | OC(O)Cc1[c]cco1 + [H] | 503 |